# Bond dissociation enthalpies, calculated (gas phase, 298.15 K, ±0.5 kcal/mol)

## CSC1CN(C(C)=O)CCO1

bond	radicals formed	bond dissociation enthalpy (kcal/mol)
C-S	methyl radical, [CH3] + CC(=O)N1CCOC([S])C1	75.2
C-S	C[S] + CC(=O)N1C[CH]OCC1	72.9
C-N	CSC1C[N]CCO1 + acetyl radical, C[C]=O	91.4
C-C	CSC1CN([C]=O)CCO1 + methyl radical, [CH3]	87.3
C-H	[CH2]SC1CN(C(C)=O)CCO1 + hydrogen atom, [H]	94.6
C-H	CS[C]1CN(C(C)=O)CCO1 + hydrogen atom, [H]	93.3
C-H	CSC1[CH]N(C(C)=O)CCO1 + hydrogen atom, [H]	91.4
C-H	[CH2]C(=O)N1CCOC(SC)C1 + hydrogen atom, [H]	99.4
C-H	CSC1CN(C(C)=O)[CH]CO1 + hydrogen atom, [H]	95.2
C-H	CSC1CN(C(C)=O)C[CH]O1 + hydrogen atom, [H]	98.8

## CSC1CN(C(C)C)CCO1

bond	radicals formed	bond dissociation enthalpy (kcal/mol)
C-S	methyl radical, [CH3] + CC(C)N1CCOC([S])C1	73.4
C-S	C[S] + CC(C)N1C[CH]OCC1	71.5
C-N	CSC1C[N]CCO1 + isopropyl radical, C[CH]C	78.4
C-C	C[CH]N1CCOC(SC)C1 + methyl radical, [CH3]	81.0
C-H	[CH2]SC1CN(C(C)C)CCO1 + hydrogen atom, [H]	94.8
C-H	CS[C]1CN(C(C)C)CCO1 + hydrogen atom, [H]	92.8
C-H	CSC1[CH]N(C(C)C)CCO1 + hydrogen atom, [H]	90.8
C-H	CSC1CN([C](C)C)CCO1 + hydrogen atom, [H]	91.7
C-H	[CH2]C(C)N1CCOC(SC)C1 + hydrogen atom, [H]	101.3
C-H	CSC1CN(C(C)C)[CH]CO1 + hydrogen atom, [H]	92.1
C-H	CSC1CN(C(C)C)C[CH]O1 + hydrogen atom, [H]	97.6

## CSC1CN(C(F)(F)F)CCO1

bond	radicals formed	bond dissociation enthalpy (kcal/mol)
C-S	methyl radical, [CH3] + FC(F)(F)N1CCOC([S])C1	74.3
C-S	C[S] + FC(F)(F)N1C[CH]OCC1	71.3
C-N	CSC1C[N]CCO1 + F[C](F)F	95.9
C-F	CSC1CN([C](F)F)CCO1 + fluorine atom, [F]	125.7
C-H	[CH2]SC1CN(C(F)(F)F)CCO1 + hydrogen atom, [H]	94.2
C-H	CS[C]1CN(C(F)(F)F)CCO1 + hydrogen atom, [H]	92.8
C-H	CSC1[CH]N(C(F)(F)F)CCO1 + hydrogen atom, [H]	93.9
C-H	CSC1CN(C(F)(F)F)[CH]CO1 + hydrogen atom, [H]	96.5
C-H	CSC1CN(C(F)(F)F)C[CH]O1 + hydrogen atom, [H]	97.9